Cross cut from gallium nitride, Ga14N14, heated, 1.5 ps at each temperature, computed

temperature (K),bonds left from before heating,pieces,outcome
300,100%,1,bends but holds
700,95%,1,bends but holds
1100,92%,1,bends but holds
1600,82%,1,rearranges
2200,82%,1,rearranges

---

Ring cut from table salt, Na12Cl12

Root-mean-square spreads of the atoms along three axes (Å): as cut 6.0 × 5.3 × 0.0, relaxed 4.3 × 1.7 × 1.3

Energy released: 24.8 eV, ±2%

---

Tree cut from gold, Au24, heated, 1.5 ps at each temperature

| temperature (K) | bonds left from before heating | pieces | outcome |
| --- | --- | --- | --- |
| 300 | 100% | 1 | bends but holds |
| 700 | 97% | 1 | bends but holds |
| 1100 | 94% | 1 | bends but holds |
| 1600 | 94% | 1 | bends but holds |
| 2200 | 68% | 1 | loses its order |